Computed heats of reaction (isolated molecules, 298.15 K, from a machine-learned potential, ±0.6 kcal/mol):

{"reaction": "CC1CCN(C(N)=O)C1 + ClCl = NC(=O)N1CCC(CCl)C1 + Cl", "heat_of_reaction_kcal_per_mol": -28.2}
{"reaction": "CC1CCN(C(N)=O)C1 + O = CC1CCN(C(=O)O)C1 + N", "heat_of_reaction_kcal_per_mol": -1.2}
{"reaction": "CC1CCN(C)C1 + ClCl = CN1CCC(CCl)C1 + Cl", "heat_of_reaction_kcal_per_mol": -29.8}
{"reaction": "CC1CCN(C)C1 + ClCl = CC1CCN(C)C1Cl + Cl", "heat_of_reaction_kcal_per_mol": -37.2}
{"reaction": "CC1CCN(C2CC2)C1 + ClCl = CC1CCN(C2(Cl)CC2)C1 + Cl", "heat_of_reaction_kcal_per_mol": -33.5}
{"reaction": "CC1CCN(C2CC2)C1 + [H][H] = CC1CCN(C(C)C)C1", "heat_of_reaction_kcal_per_mol": -37.0}
{"reaction": "CC1CCN(C=O)C1 + ClCl = CC1(Cl)CCN(C=O)C1 + Cl", "heat_of_reaction_kcal_per_mol": -32.3}
{"reaction": "CC1CCN(C=O)C1 + ClCl = CC1CN(C=O)CC1Cl + Cl", "heat_of_reaction_kcal_per_mol": -30.0}
{"reaction": "CC1CCN(N(C)C)C1 + ClCl = CC1CCN(N(C)CCl)C1 + Cl", "heat_of_reaction_kcal_per_mol": -34.5}
{"reaction": "CC1CCN(N(C)C)C1 + ClCl = CN(C)N1CCC(CCl)C1 + Cl", "heat_of_reaction_kcal_per_mol": -29.3}
{"reaction": "CC1CCN(N)C1 + ClCl = CC1CC(Cl)N(N)C1 + Cl", "heat_of_reaction_kcal_per_mol": -37.2}
{"reaction": "CC1CCN(N)C1 + ClCl = NN1CCC(CCl)C1 + Cl", "heat_of_reaction_kcal_per_mol": -29.6}